Conformers (computed, isolated molecules, atoms numbered as in the SMILES, hydrogens last, from a machine-learned potential, ±0.004 eV)

c1ccc(C[C@H]2CS[C@H]3CCCOCC[C@@H]23)cc1:

conformer: shape | relative energy (eV)
- 1: C3-C4-C5-C6 -62°; C4-C5-C6-C7 -180° | 0.000
- 2: C3-C4-C5-C6 108°; C4-C5-C6-C7 -176° | 0.001
- 3: C3-C4-C5-C6 75°; C4-C5-C6-C7 62° | 0.011
- 4: C3-C4-C5-C6 111°; C4-C5-C6-C7 -178° | 0.049

c1ccc(C[C@H]2CS[C@@H]3CCCOCC[C@@H]23)cc1:

- 1: C3-C4-C5-C6 74°; C4-C5-C6-C7 65° | 0.000
- 2: C3-C4-C5-C6 -102°; C4-C5-C6-C7 57° | 0.031
- 3: C3-C4-C5-C6 -105°; C4-C5-C6-C7 64° | 0.043
- 4: C3-C4-C5-C6 -65°; C4-C5-C6-C7 177° | 0.048
- 5: C3-C4-C5-C6 -50°; C4-C5-C6-C7 175° | 0.050

c1ccc(C[C@H]2CSCO[C@@H]2Oc2nccnn2)cc1:

- 1: C3-C4-C5-C6 -102°; C4-C5-C6-C7 59°; O10-C11-O12-C13 74°; C11-O12-C13-N14 -169°; C5 on C6 axial; O12 on C11 axial | 0.000
- 2: C3-C4-C5-C6 -102°; C4-C5-C6-C7 57°; O10-C11-O12-C13 72°; C11-O12-C13-N14 13°; C5 on C6 axial; O12 on C11 axial | 0.010
- 3: C3-C4-C5-C6 -82°; C4-C5-C6-C7 172°; O10-C11-O12-C13 72°; C11-O12-C13-N14 -170°; C5 on C6 axial; O12 on C11 axial | 0.022
- 4: C3-C4-C5-C6 -70°; C4-C5-C6-C7 175°; O10-C11-O12-C13 152°; C11-O12-C13-N14 -178°; C5 on C6 axial; O12 on C11 axial | 0.039
- 5: C3-C4-C5-C6 -95°; C4-C5-C6-C7 -70°; O10-C11-O12-C13 77°; C11-O12-C13-N14 2°; C5 on C6 equatorial; O12 on C11 equatorial | 0.065

c1ccc(CC[C@]23CCCC[C@H]2C3)cc1:

- 1: C3-C4-C5-C6 -103°; C4-C5-C6-C7 64°; C5-C6-C7-C8 66° | 0.000
- 2: C3-C4-C5-C6 -76°; C4-C5-C6-C7 -65°; C5-C6-C7-C8 -62° | 0.020
- 3: C3-C4-C5-C6 -72°; C4-C5-C6-C7 -63°; C5-C6-C7-C8 -60° | 0.020
- 4: C3-C4-C5-C6 87°; C4-C5-C6-C7 -179°; C5-C6-C7-C8 -64° | 0.023
- 5: C3-C4-C5-C6 -85°; C4-C5-C6-C7 179°; C5-C6-C7-C8 70° | 0.034